Bonds broken and formed (computed, gas phase, 298.15 K, bond dissociation enthalpies in kJ/mol, from a machine-learned potential, ±3 kJ/mol)

CSCNC(=O)C(N)[N+](=O)[O-] + hydrogen chloride (Cl) -> NC(C(=O)NCCl)[N+](=O)[O-] + methanethiol (CS)
Broken: C-S in CSCNC(=O)C(N)[N+](=O)[O-] 278.9, Cl-H in hydrogen chloride (Cl) 431.1
Formed: C-Cl in NC(C(=O)NCCl)[N+](=O)[O-] 321.8, S-H in methanethiol (CS) 360.3
ΔH = 710.0 - 682.1 = 27.9 kJ/mol

Cc1ccc(CNC(=O)C(C)N)cc1 + hydrogen peroxide (OO) -> Cc1ccc(CNC(=O)C(N)CO)cc1 + water (O)
Broken: C-H in Cc1ccc(CNC(=O)C(C)N)cc1 427.7, O-O in hydrogen peroxide (OO) 209.5
Formed: C-O in Cc1ccc(CNC(=O)C(N)CO)cc1 409.1, H-O in water (O) 496.4
ΔH = 637.2 - 905.5 = -268.3 kJ/mol

Cc1ccc(CNC(=O)C(N)C=O)cc1 + hydrogen peroxide (OO) -> NC(C=O)C(=O)NCO + Cc1ccc(O)cc1
Broken: C-C in Cc1ccc(CNC(=O)C(N)C=O)cc1 402.3, O-O in hydrogen peroxide (OO) 209.5
Formed: C-O in NC(C=O)C(=O)NCO 384.2, C-O in Cc1ccc(O)cc1 465.2
ΔH = 611.8 - 849.4 = -237.6 kJ/mol